Computed deprotonation enthalpies of N#Cc1nc(N)cs1 (gas phase, 298.15 K, ±0.5 kcal/mol)

ion formed: atom; deprotonation enthalpy (kcal/mol)
- N#Cc1nc([NH-])cs1: N; 353.3